**Calculated conformers of CS(=O)(=O)[C@@H]1C[C@H]2CC[C@]2(C(=O)Nc2cccnc2)CS1 (isolated molecules, atoms numbered as in the SMILES, hydrogens last, ±0.1 kcal/mol)**

conformer  shape                                                                                                                                                            relative energy (kcal/mol)
1          C1-S2-C5-C6 -168°; C9-C10-C11-O12 91°; C10-C11-N13-C14 178°; C11-N13-C14-C15 5°; S2 on C5 axial; C8 on C7 equatorial; C9 on C10 equatorial; C11 on C10 axial     0.00
2          C1-S2-C5-C6 -168°; C9-C10-C11-O12 92°; C10-C11-N13-C14 176°; C11-N13-C14-C15 15°; S2 on C5 axial; C8 on C7 equatorial; C9 on C10 equatorial; C11 on C10 axial    0.04
3          C1-S2-C5-C6 -168°; C9-C10-C11-O12 8°; C10-C11-N13-C14 179°; C11-N13-C14-C15 -1°; S2 on C5 axial; C8 on C7 equatorial; C9 on C10 equatorial; C11 on C10 axial     1.25
4          C1-S2-C5-C6 -168°; C9-C10-C11-O12 89°; C10-C11-N13-C14 180°; C11-N13-C14-C15 180°; S2 on C5 axial; C8 on C7 equatorial; C9 on C10 equatorial; C11 on C10 axial   1.35
5          C1-S2-C5-C6 -167°; C9-C10-C11-O12 92°; C10-C11-N13-C14 176°; C11-N13-C14-C15 -162°; S2 on C5 axial; C8 on C7 equatorial; C9 on C10 equatorial; C11 on C10 axial  1.37